# Tautomers (calculated, gas phase, 298.15 K, ±2 kJ/mol)

{"tautomer_a": "C=C1CC(=O)CC(C#N)=C1OC", "tautomer_b": "COc1c(C)cc(O)cc1C#N", "delta_h_a_to_b_kj_per_mol": -83.5, "delta_g_a_to_b_kj_per_mol": -85.7, "b_at_equilibrium": ">99"}
{"tautomer_a": "C=C1C=C(O)CC(C#N)=C1OC", "tautomer_b": "COc1c(C)cc(O)cc1C#N", "delta_h_a_to_b_kj_per_mol": -94.7, "delta_g_a_to_b_kj_per_mol": -98.0, "b_at_equilibrium": ">99"}
{"tautomer_a": "COC1=C(C#N)CC(=O)C=C1C", "tautomer_b": "COc1c(C)cc(O)cc1C#N", "delta_h_a_to_b_kj_per_mol": -58.2, "delta_g_a_to_b_kj_per_mol": -59.2, "b_at_equilibrium": ">99"}
{"tautomer_a": "COC1=C(C)CC(=O)C=C1C#N", "tautomer_b": "COc1c(C)cc(O)cc1C#N", "delta_h_a_to_b_kj_per_mol": -77.7, "delta_g_a_to_b_kj_per_mol": -76.2, "b_at_equilibrium": ">99"}
{"tautomer_a": "CSCc1nnn[nH]1", "tautomer_b": "CSCc1nn[nH]n1", "delta_h_a_to_b_kj_per_mol": -0.5, "delta_g_a_to_b_kj_per_mol": -0.2, "b_at_equilibrium": 52}